**Reaction enthalpies from bond strengths, computed (isolated molecules, 298.15 K, bond dissociation enthalpies in kcal/mol, ±0.5 kcal/mol)**

OCC(CC1CO1)C1CC1 + Cl → ClC1CO1 + CC(CO)C1CC1: ΔH 9.9 kcal/mol
  broken: C-C in OCC(CC1CO1)C1CC1 97.9, Cl-H in Cl 103.0
  formed: C-Cl in ClC1CO1 89.2, C-H in CC(CO)C1CC1 101.8